# Tautomeric equilibria, computed (isolated molecules, 298.15 K, from a machine-learned potential, ±1.7 kJ/mol)

tautomer A	tautomer B	ΔH (A to B) (kJ/mol)	ΔG (A to B) (kJ/mol)	B at equilibrium (%)
COC(O)([SiH3])CNC(C)=O	COC(O)([SiH3])CN=C(C)O	52	54	<1
COC(O)([SiH3])CNC(C)=O	C=C(O)NCC(O)([SiH3])OC	103	106	<1
COC(O)CC(=O)O	COC(O)C=C(O)O	99	98	<1
COC(O)CC(N)=O	COC(O)C=C(N)O	92	91	<1
COC(O)CC(N)=O	COC(O)CC(=N)O	60	60	<1
COC(O)CCC(=O)O	COC(O)CC=C(O)O	95	94	<1
COC(O)CCC(C)=O	COC(O)CC=C(C)O	45	46	<1
COC(O)CCC(C)=O	C=C(O)CCC(O)OC	55	57	<1
COCCC(O)(CC(C)=O)OC	C=C(O)CC(O)(CCOC)OC	42	45	<1
COCCC(O)(CC(C)=O)OC	COCCC(O)(C=C(C)O)OC	39	38	<1